Conformers of c1ccc(CCC[C@H]2CC[C@]34CCCO[C@H]3COC[C@@H]4C2)cc1 (calculated, isolated molecules, atoms numbered as in the SMILES, hydrogens last, from a machine-learned potential, ±0.4 kJ/mol)

| conformer | shape | ΔE (kJ/mol) |
| --- | --- | --- |
| 1 | C3-C4-C5-C6 -72°; C4-C5-C6-C7 -61°; C5-C6-C7-C8 -177°; C6-C7-C8-C9 175° | 0.00 |
| 2 | C3-C4-C5-C6 -101°; C4-C5-C6-C7 65°; C5-C6-C7-C8 -177°; C6-C7-C8-C9 173° | 0.35 |
| 3 | C3-C4-C5-C6 -74°; C4-C5-C6-C7 -61°; C5-C6-C7-C8 180°; C6-C7-C8-C9 67° | 0.56 |
| 4 | C3-C4-C5-C6 -88°; C4-C5-C6-C7 -177°; C5-C6-C7-C8 -175°; C6-C7-C8-C9 177° | 0.79 |
| 5 | C3-C4-C5-C6 -82°; C4-C5-C6-C7 -178°; C5-C6-C7-C8 -177°; C6-C7-C8-C9 -60° | 4.35 |